**Reaction enthalpies from bond strengths, calculated (isolated molecules, 298.15 K, bond dissociation enthalpies in kcal/mol, ±0.6 kcal/mol)**

CC(C)C1CCCC(C#N)N1 + hydrogen chloride, Cl -> CC(C)C1NC(C#N)CCC1Cl + hydrogen, [H][H]; broken C-H in CC(C)C1CCCC(C#N)N1 100.6, Cl-H in hydrogen chloride, Cl 103.0; formed C-Cl in CC(C)C1NC(C#N)CCC1Cl 86.3, H-H in hydrogen, [H][H] 104.1; ΔH 203.6 - 190.4 = 13.2 kcal/mol

Cc1cccc(S(=O)(=O)NCC(C)(C)C)c1 + chlorine, ClCl -> Cc1cc(Cl)cc(S(=O)(=O)NCC(C)(C)C)c1 + hydrogen chloride, Cl; broken C-H in Cc1cccc(S(=O)(=O)NCC(C)(C)C)c1 112.9, Cl-Cl in chlorine, ClCl 57.8; formed C-Cl in Cc1cc(Cl)cc(S(=O)(=O)NCC(C)(C)C)c1 96.5, H-Cl in hydrogen chloride, Cl 103.0; ΔH 170.7 - 199.5 = -28.8 kcal/mol